## Tautomeric equilibria (calculated, isolated molecules, 298.15 K, from a machine-learned potential, ±0.4 kcal/mol)

tautomer A: tautomer B, ΔH (A to B) (kcal/mol), ΔG (A to B) (kcal/mol)
CN(C)C(=O)CCCl: CN(C)C(O)=CCCl, 22.8, 24.0
CN(C)C(=O)CCO: CN(C)C(O)=CCO, 22.3, 23.4